Calculated vibrations (isolated molecules, harmonic)

**C#C[C@@H]1[C@H]2CCCC[C@@H]2CC[C@@H]1SC[C@H](C#C)N1CCCNC1, C20H30N2S**

Vibrational wavenumbers, cm⁻¹: 11, 17, 29, 44, 77, 84, 114, 122, 129, 137, 150, 167, 189, 197, 232, 266, 284, 309, 313, 326, 339, 349, 366, 386, 388, 413, 438, 446, 463, 469, 486, 512, 528, 547, 557, 564, 612, 634, 645, 648, 651, 657, 724, 755, 783, 793, 798, 846, 853, 863, 867, 874, 900, 916, 922, 934, 939, 953, 966, 991, 1007, 1014, 1032, 1032, 1057, 1060, 1075, 1077, 1082, 1100, 1100, 1120, 1127, 1147, 1149, 1161, 1164, 1188, 1201, 1210, 1220, 1224, 1230, 1244, 1256, 1264, 1273, 1289, 1308, 1315, 1321, 1322, 1328, 1335, 1341, 1345, 1364, 1368, 1372, 1375, 1383, 1385, 1386, 1390, 1391, 1400, 1402, 1404, 1427, 1453, 1469, 1485, 1485, 1488, 1491, 1491, 1494, 1498, 1507, 1508, 1517, 2159, 2165, 2930, 2948, 2964, 2984, 2999, 3008, 3012, 3017, 3017, 3021, 3023, 3023, 3046, 3060, 3061, 3064, 3070, 3073, 3074, 3077, 3085, 3085, 3092, 3102, 3106, 3112, 3130, 3453, 3459, 3527
Zero-point energy: 12.744 eV
Entropy at 298.15 K (vibrations below 60 cm^-1 counted as 60): 648.1 J/(mol K)
Rotational constants (GHz): 0.398, 0.147, 0.134

**C#C[C@@H]1[C@H]2CCCC[C@@H]2CC[C@H]1SC[C@H](C#C)N1CCCNC1, C20H30N2S**

Vibrational wavenumbers, cm⁻¹: 10, 25, 29, 53, 64, 80, 100, 105, 126, 130, 159, 170, 199, 210, 239, 250, 268, 299, 304, 320, 326, 335, 352, 383, 398, 403, 419, 430, 449, 470, 474, 506, 517, 531, 533, 535, 591, 635, 641, 646, 654, 661, 758, 779, 788, 798, 803, 848, 853, 864, 873, 880, 907, 916, 930, 937, 947, 964, 974, 1011, 1014, 1022, 1027, 1038, 1056, 1075, 1080, 1090, 1096, 1114, 1127, 1133, 1140, 1145, 1153, 1159, 1171, 1175, 1204, 1213, 1217, 1218, 1231, 1249, 1257, 1270, 1286, 1287, 1307, 1311, 1315, 1320, 1331, 1336, 1346, 1352, 1356, 1364, 1371, 1380, 1384, 1385, 1389, 1389, 1396, 1403, 1407, 1414, 1441, 1462, 1478, 1484, 1484, 1489, 1491, 1494, 1496, 1502, 1507, 1510, 1523, 2152, 2166, 2879, 2928, 2943, 2968, 2986, 2998, 3006, 3008, 3014, 3017, 3021, 3022, 3048, 3056, 3058, 3064, 3065, 3070, 3072, 3077, 3079, 3086, 3089, 3089, 3096, 3103, 3117, 3458, 3461, 3525
Zero-point energy: 12.736 eV
Entropy at 298.15 K (vibrations below 60 cm^-1 counted as 60): 654.0 J/(mol K)
Rotational constants (GHz): 0.400, 0.154, 0.145